**Conformers of O=C(O)C1=C[C@@H](c2ccncc2)C1, computed (isolated molecules, atoms numbered as in the SMILES, hydrogens last, ±0.4 kJ/mol)**

conformer: shape, energy above the lowest (kJ/mol)
- 1: O1-C2-O3-H14 0°; O1-C2-C4-C5 180°; C5-C6-C7-C8 39°, 0.0
- 2: O1-C2-O3-H14 -179°; O1-C2-C4-C5 -179°; C5-C6-C7-C8 43°, 19.4